## Calculated bond dissociation enthalpy by substituent (gas phase, 298.15 K, machine-learned potential, ±2 kJ/mol)

substituent: molecule, product, bond dissociation enthalpy (kJ/mol)
- tert-butyl: CN(C)c1cccc2cc(C(C)(C)C)[nH]c12, CN(C)c1cc[c]c2cc(C(C)(C)C)[nH]c12 + [H], 474.6
- acetamido: CC(=O)Nc1cc2cccc(N(C)C)c2[nH]1, CC(=O)Nc1cc2[c]ccc(N(C)C)c2[nH]1 + [H], 475.2
- vinyl: C=Cc1cc2cccc(N(C)C)c2[nH]1, C=Cc1cc2[c]ccc(N(C)C)c2[nH]1 + [H], 475.5
- mercapto: CN(C)c1cccc2cc(S)[nH]c12, CN(C)c1cc[c]c2cc(S)[nH]c12 + [H], 475.9
- bromo: CN(C)c1cccc2cc(Br)[nH]c12, CN(C)c1cc[c]c2cc(Br)[nH]c12 + [H], 476.4
- formyl: CN(C)c1cccc2cc(C=O)[nH]c12, CN(C)c1cc[c]c2cc(C=O)[nH]c12 + [H], 476.8
- trifluoromethyl: CN(C)c1cccc2cc(C(F)(F)F)[nH]c12, CN(C)c1cc[c]c2cc(C(F)(F)F)[nH]c12 + [H], 477.0
- methylsulfonyl: CN(C)c1cccc2cc(S(C)(=O)=O)[nH]c12, CN(C)c1cc[c]c2cc(S(C)(=O)=O)[nH]c12 + [H], 477.6

- acetyl: CC(=O)COC(=O)CN, CC(=O)[CH]OC(=O)CN + [H], 373.7
- methylsulfinyl: CS(=O)COC(=O)CN, CS(=O)[CH]OC(=O)CN + [H], 411.1
- acetamido: CC(=O)NCOC(=O)CN, CC(=O)N[CH]OC(=O)CN + [H], 411.1
- ethyl: CCCOC(=O)CN, CC[CH]OC(=O)CN + [H], 411.2
- isopropyl: CC(C)COC(=O)CN, CC(C)[CH]OC(=O)CN + [H], 412.1
- benzyl: NCC(=O)OCCc1ccccc1, NCC(=O)O[CH]Cc1ccccc1 + [H], 413.6
- tert-butyl: CC(C)(C)COC(=O)CN, CC(C)(C)[CH]OC(=O)CN + [H], 413.8
- methylsulfonyl: CS(=O)(=O)COC(=O)CN, CS(=O)(=O)[CH]OC(=O)CN + [H], 417.2

- fluoro: NC(F)C(=O)NCC=O, NC(F)[C]=O + [NH]CC=O, 415.3
- cyclopropyl: NC(C(=O)NCC=O)C1CC1, NC([C]=O)C1CC1 + [NH]CC=O, 415.8
- methoxycarbonyl: COC(=O)C(N)C(=O)NCC=O, COC(=O)C(N)[C]=O + [NH]CC=O, 417.8
- phenyl: NC(C(=O)NCC=O)c1ccccc1, NC([C]=O)c1ccccc1 + [NH]CC=O, 418.1
- bromo: NC(Br)C(=O)NCC=O, NC(Br)[C]=O + [NH]CC=O, 421.7
- formyl: NC(C=O)C(=O)NCC=O, NC([C]=O)C=O + [NH]CC=O, 426.8
- hydroxy: NC(O)C(=O)NCC=O, NC(O)[C]=O + [NH]CC=O, 433.3
- carbamoyl: NC(=O)C(N)C(=O)NCC=O, NC(=O)C(N)[C]=O + [NH]CC=O, 437.9